Geometry, computed (gas phase, Å, at the energy minimum):

C[C@H](O[C@H]1C[C@H](CN)CNCS1)B(O)O, C8H19BN2O3S:

34
C[C@H](O[C@H]1C[C@H](CN)CNCS1)B(O)O
H -2.00 -0.19 3.37
C 3.09 0.56 -1.24
C -1.31 -0.66 0.04
O 0.88 -0.16 -0.69
H 0.49 1.98 0.24
H -0.29 0.35 1.64
H 2.94 -2.60 -3.72
C -0.41 2.50 -0.10
H -0.19 -1.73 3.07
C -1.89 -0.79 2.46
H -2.62 1.59 2.23
C -0.47 -0.08 -1.08
H 1.40 0.58 -2.55
H 1.18 -2.35 -0.88
H -2.95 1.25 0.55
S -0.94 1.62 -1.58
C -1.32 0.10 1.36
H -2.34 -0.74 -0.33
H -1.52 -2.62 3.29
C -2.15 1.40 1.27
O 1.63 -2.63 -1.68
B 2.09 -1.53 -2.35
O 2.80 -1.68 -3.49
H -0.64 -0.65 -2.00
H -0.12 3.50 -0.43
N -1.44 2.63 0.91
H -1.02 3.03 1.74
H 2.88 1.57 -0.88
C 1.82 -0.08 -1.78
H 3.50 -0.02 -0.42
H -2.89 -1.11 2.17
H 3.84 0.62 -2.03
H -0.95 -1.68 0.22
N -1.07 -1.98 2.65

Rotational constants (GHz): 0.722, 0.351, 0.273

Nc1ccc(O[C@H]2CCC[C@H]3CCO[C@@H]32)cc1[N+](=O)[O-], C14H18N2O4:

38
Nc1ccc(O[C@H]2CCC[C@H]3CCO[C@@H]32)cc1[N+](=O)[O-]
H -2.05 -0.28 1.29
H 4.61 0.57 2.34
H 5.83 2.00 0.97
H -0.10 -3.25 0.44
H -2.91 2.40 0.35
O 3.80 3.14 -1.70
H -3.72 -1.98 0.55
H -2.42 -3.99 -0.13
C -0.94 -2.56 0.51
N 2.80 2.44 -1.48
H -3.98 -2.29 -1.17
C -2.07 -3.00 -0.43
O 1.81 2.45 -2.20
C -2.57 1.74 -0.44
H 0.83 0.94 -0.80
H 0.04 -1.10 -0.75
H -4.13 0.75 -1.63
C -3.57 0.60 -0.71
H -1.29 -2.59 1.55
C 1.59 -0.06 0.95
C 3.91 1.54 0.56
C 2.81 1.58 -0.31
C -0.43 -1.15 0.23
H -2.16 -0.66 -1.71
C 3.79 0.64 1.64
N 5.03 2.32 0.47
O -1.33 1.12 -0.04
H -1.68 -3.09 -1.44
C -1.62 -0.22 0.28
H 2.62 -0.82 2.67
H 5.18 2.80 -0.40
C 1.66 0.80 -0.12
C -2.67 -0.63 -0.74
H -2.36 2.33 -1.33
C 2.68 -0.14 1.83
O 0.53 -0.87 1.24
H -4.29 0.51 0.11
C -3.23 -2.00 -0.43

Rotational constants (GHz): 0.640, 0.200, 0.167

Nc1ccc(O[C@H]2CCC[C@@H]3CCO[C@H]32)cc1[N+](=O)[O-], C14H18N2O4:

38
Nc1ccc(O[C@H]2CCC[C@@H]3CCO[C@H]32)cc1[N+](=O)[O-]
C -1.53 -0.78 -0.84
C 0.29 1.07 1.48
C 2.70 -0.34 2.22
H 1.37 -2.04 2.30
N -3.77 -0.71 -1.75
C 1.65 1.65 1.18
H 1.26 -2.30 -1.93
C -0.06 3.03 0.32
H 3.65 1.60 2.03
C 1.29 3.12 1.05
H -2.41 -3.07 -4.58
N -2.75 -2.29 -4.03
O 0.72 -0.89 0.09
C 2.66 1.20 2.23
H 0.93 -0.74 3.39
H 2.01 3.71 0.50
H 2.35 1.56 3.21
O -4.58 -1.05 -2.62
O -4.08 -0.02 -0.79
H -0.77 3.78 0.65
C -0.62 -2.33 -2.94
C -0.22 -1.19 -0.85
C 1.31 -0.96 2.39
H 0.02 1.31 2.52
C -2.40 -1.16 -1.87
H 0.06 3.12 -0.76
O -0.60 1.72 0.60
C 0.23 -1.98 -1.92
H 1.16 3.57 2.04
C -1.97 -1.94 -2.96
H -1.92 -0.13 -0.07
H 3.36 -0.70 3.00
H -3.74 -2.19 -3.94
H -0.25 -2.93 -3.76
C 0.29 -0.44 1.37
H 1.96 1.27 0.20
H 3.12 -0.67 1.27
H -0.70 -0.86 1.58

Rotational constants (GHz): 0.661, 0.201, 0.175